Computed geometry (isolated molecules, Å, at the energy minimum)

C[C@@H](CS)CCl, C4H9ClS:

15
C[C@@H](CS)CCl C4H9ClS
C 0.93 -1.41 -0.09
C -0.23 -0.44 0.13
C 0.18 0.64 1.12
S -1.12 1.84 1.53
C -0.74 0.12 -1.18
Cl 0.45 1.19 -1.98
H 0.65 -2.22 -0.76
H 1.25 -1.85 0.85
H 1.79 -0.89 -0.53
H -1.08 -0.99 0.55
H 1.05 1.17 0.77
H 0.44 0.17 2.07
H -0.98 2.59 0.44
H -0.97 -0.67 -1.89
H -1.63 0.73 -1.03

Rotational constants (GHz): 2.790, 1.533, 1.135

O=C(/C=C(/O)Cl)CC1CC1, C7H9ClO2:

19
O=C(/C=C(/O)Cl)CC1CC1 C7H9ClO2
O -0.27 -1.09 -1.33
C 0.02 0.01 -0.90
C -0.15 1.26 -1.65
C -0.65 1.38 -2.89
O -0.76 2.58 -3.48
Cl -1.22 0.08 -3.85
C 0.60 0.19 0.49
C 0.66 -1.08 1.28
C 0.70 -1.01 2.78
C -0.54 -1.50 2.08
H 0.16 2.18 -1.19
H -1.14 2.47 -4.35
H 1.59 0.63 0.38
H -0.00 0.94 1.02
H 1.21 -1.88 0.82
H 0.67 -0.03 3.24
H 1.30 -1.73 3.31
H -0.78 -2.55 2.14
H -1.40 -0.84 2.07

Rotational constants (GHz): 3.121, 0.474, 0.428

O=C(/C=C(\O)Cl)CC1CC1, C7H9ClO2:

19
O=C(/C=C(\O)Cl)CC1CC1 C7H9ClO2
O -1.55 -0.59 1.14
C -0.38 -0.76 0.75
C 0.03 -1.99 0.12
C -0.89 -2.96 -0.06
O -2.14 -2.87 0.30
Cl -0.50 -4.45 -0.82
C 0.63 0.35 0.89
C 0.78 1.07 -0.44
C -0.28 2.05 -0.85
C 1.09 2.53 -0.44
H 1.05 -2.14 -0.20
H -2.21 -1.95 0.72
H 1.59 -0.05 1.21
H 0.26 1.04 1.64
H 1.22 0.48 -1.23
H -1.09 2.21 -0.16
H -0.55 2.10 -1.89
H 1.18 3.03 0.51
H 1.74 2.91 -1.21

Rotational constants (GHz): 2.657, 0.495, 0.458